## Reaction thermochemistry (computed, gas phase, 298.15 K, from a machine-learned potential, ±0.5 kcal/mol)

reaction: type, heat of reaction (kcal/mol)
Cc1cc(CO)n[nH]1 -> Cc1cc(C=O)n[nH]1 + [H][H] (hydrogen): loss of hydrogen from the alcohol, 14.8